**Conformers (calculated, gas phase, atoms numbered as in the SMILES, hydrogens last, from a machine-learned potential, ±0.1 kcal/mol)**

O=CC(=O)/C=C/[C@H](O)C(=O)O:

conformer: shape | ΔE (kcal/mol)
1: O1-C2-C3-O4 -179°; C2-C3-C5-C6 -179°; C5-C6-C7-O8 4°; C6-C7-O8-H16 -118°; C6-C7-C9-O10 120°; hydrogen bond O8-H···O10 2.06 Å | 0.00
2: O1-C2-C3-O4 177°; C2-C3-C5-C6 -1°; C5-C6-C7-O8 4°; C6-C7-O8-H16 -118°; C6-C7-C9-O10 120°; hydrogen bond O8-H···O10 2.06 Å | 0.62
3: O1-C2-C3-O4 -180°; C2-C3-C5-C6 -177°; C5-C6-C7-O8 -127°; C6-C7-O8-H16 -117°; C6-C7-C9-O10 116°; hydrogen bond O8-H···O10 2.05 Å | 1.47
4: O1-C2-C3-O4 -170°; C2-C3-C5-C6 5°; C5-C6-C7-O8 -127°; C6-C7-O8-H16 -119°; C6-C7-C9-O10 118°; hydrogen bond O8-H···O10 2.05 Å | 2.18
5: O1-C2-C3-O4 178°; C2-C3-C5-C6 -180°; C5-C6-C7-O8 -5°; C6-C7-O8-H16 133°; C6-C7-C9-O10 -64°; hydrogen bond O11-H···O8 1.96 Å | 3.76

17
O=CC(=O)/C=C/[C@H](O)C(=O)O conformer 1, 0.00 kcal/mol
O -1.7326 -3.0101 -1.6585
C -1.1816 -2.2781 -2.4404
C -0.3159 -1.1000 -2.0112
O 0.1814 -0.4209 -2.8878
C -0.1499 -0.8737 -0.5643
C 0.5843 0.1543 -0.1346
C 0.8122 0.4516 1.3195
O 0.2445 -0.5032 2.1636
C 0.2565 1.8253 1.6552
O -0.6116 1.9978 2.4691
O 0.8390 2.8007 0.9522
H -1.2570 -2.3940 -3.5333
H -0.6267 -1.5577 0.1213
H 1.0553 0.8171 -0.8511
H 1.8944 0.5036 1.4872
H -0.4163 -0.0447 2.6973
H 0.4240 3.6320 1.2160

17
O=CC(=O)/C=C/[C@H](O)C(=O)O conformer 2, 0.62 kcal/mol
O -2.7161 0.0065 -1.3186
C -3.1004 -0.0548 -0.1787
C -2.2197 -0.2001 1.0634
O -2.8201 -0.1831 2.1228
C -0.7606 -0.3445 1.0065
C -0.0380 -0.3810 -0.1180
C 1.4578 -0.5409 -0.0996
O 1.9737 -0.7227 1.1838
C 2.1067 0.6731 -0.7430
O 2.8715 1.3923 -0.1565
O 1.7341 0.8403 -2.0146
H -4.1669 -0.0004 0.0950
H -0.2762 -0.4345 1.9694
H -0.5030 -0.3013 -1.0898
H 1.7103 -1.4008 -0.7308
H 2.5682 0.0194 1.3515
H 2.1785 1.6325 -2.3428

17
O=CC(=O)/C=C/[C@H](O)C(=O)O conformer 3, 1.47 kcal/mol
O 0.4821 -0.7447 3.7663
C 0.9656 0.3012 3.4133
C 1.0029 0.7477 1.9573
O 1.5153 1.8202 1.7079
C 0.4127 -0.1613 0.9573
C 0.4653 0.1369 -0.3425
C -0.1114 -0.7350 -1.4182
O 0.8527 -1.0050 -2.3989
C -1.3052 -0.0513 -2.0650
O -1.3216 0.2754 -3.2230
O -2.3170 0.1352 -1.2144
H 1.4203 1.0227 4.1098
H -0.0484 -1.0688 1.3223
H 0.9600 1.0453 -0.6681
H -0.4722 -1.6675 -0.9760
H 0.5250 -0.6214 -3.2226
H -3.0260 0.5704 -1.7054

17
O=CC(=O)/C=C/[C@H](O)C(=O)O conformer 4, 2.18 kcal/mol
O -0.3427 0.5583 -2.9204
C 0.8613 0.5452 -2.9336
C 1.7648 0.3512 -1.7159
O 2.9480 0.5646 -1.9057
C 1.2564 -0.0517 -0.3986
C -0.0105 -0.3776 -0.1211
C -0.4461 -0.8010 1.2522
O -1.1259 -2.0247 1.1899
C -1.3589 0.2485 1.8655
O -2.5019 0.0235 2.1667
O -0.7514 1.4250 2.0349
H 1.4515 0.7110 -3.8496
H 2.0191 -0.0867 0.3705
H -0.7770 -0.3636 -0.8833
H 0.4302 -0.8860 1.9014
H -2.0172 -1.8644 1.5265
H -1.3996 2.0285 2.4204

O=CC(=O)/C=C\[C@H](O)C(=O)O:

1: O1-C2-C3-O4 -172°; C2-C3-C5-C6 158°; C5-C6-C7-O8 -148°; C6-C7-O8-H16 -113°; C6-C7-C9-O10 108°; hydrogen bond O8-H···O10 2.00 Å; hydrogen bond O11-H···O4 1.77 Å | 0.00
2: O1-C2-C3-O4 -177°; C2-C3-C5-C6 173°; C5-C6-C7-O8 -143°; C6-C7-O8-H16 -125°; C6-C7-C9-O10 122°; hydrogen bond O8-H···O10 2.03 Å | 2.62
3: O1-C2-C3-O4 151°; C2-C3-C5-C6 -47°; C5-C6-C7-O8 -23°; C6-C7-O8-H16 -110°; C6-C7-C9-O10 117°; hydrogen bond O8-H···O10 2.05 Å | 3.94
4: O1-C2-C3-O4 -173°; C2-C3-C5-C6 166°; C5-C6-C7-O8 54°; C6-C7-O8-H16 -56°; C6-C7-C9-O10 -32°; hydrogen bond O8-H···O4 1.81 Å; hydrogen bond O11-H···O8 2.00 Å | 4.03
5: O1-C2-C3-O4 178°; C2-C3-C5-C6 -177°; C5-C6-C7-O8 37°; C6-C7-O8-H16 -68°; C6-C7-C9-O10 114°; hydrogen bond O8-H···O4 1.86 Å | 4.38

17
O=CC(=O)/C=C\[C@H](O)C(=O)O conformer 1, 0.00 kcal/mol
O -2.7176 2.4207 -1.2885
C -2.4165 1.2968 -1.5942
C -1.1965 0.5879 -1.0183
O -0.9011 -0.4926 -1.5148
C -0.4709 1.2536 0.0567
C 0.3215 0.6118 0.9309
C 0.6081 -0.8623 1.0210
O 0.8358 -1.2080 2.3566
C 1.8523 -1.2173 0.1929
O 2.8807 -1.5100 0.7420
O 1.7186 -1.1816 -1.1234
H -2.9736 0.6947 -2.3281
H -0.6571 2.3116 0.1705
H 0.7921 1.1828 1.7221
H -0.2325 -1.4372 0.6226
H 1.7693 -1.4615 2.4026
H 0.7876 -0.9895 -1.3505

17
O=CC(=O)/C=C\[C@H](O)C(=O)O conformer 2, 2.62 kcal/mol
O 1.3297 2.9035 2.3131
C 1.5970 1.7294 2.2863
C 1.0411 0.7646 1.2428
O 1.3500 -0.4070 1.3544
C 0.1873 1.3468 0.1982
C -0.2829 0.6827 -0.8662
C -0.0675 -0.7637 -1.2085
O 0.0586 -0.8928 -2.6000
C -1.2404 -1.6094 -0.7363
O -1.8912 -2.2862 -1.4909
O -1.4544 -1.5337 0.5773
H 2.2591 1.2434 3.0205
H -0.0276 2.4000 0.3091
H -0.8717 1.2177 -1.6020
H 0.8177 -1.1426 -0.6947
H -0.6052 -1.5372 -2.8774
H -2.1998 -2.1158 0.7742

17
O=CC(=O)/C=C\[C@H](O)C(=O)O conformer 3, 3.94 kcal/mol
O 2.6355 0.3170 -0.4708
C 2.3731 0.5728 0.6764
C 1.5317 -0.3451 1.5560
O 1.7389 -0.3231 2.7501
C 0.6179 -1.3270 0.9206
C -0.2284 -1.0688 -0.0773
C -0.4410 0.2972 -0.6812
O -0.0751 1.3373 0.1898
C -1.8976 0.4714 -1.0633
O -2.6121 1.2986 -0.5608
O -2.2904 -0.3937 -2.0030
H 2.7874 1.4390 1.2137
H 0.6562 -2.3210 1.3461
H -0.8282 -1.8715 -0.4866
H 0.1541 0.3719 -1.5967
H -0.8964 1.7686 0.4619
H -3.2256 -0.2238 -2.1752

17
O=CC(=O)/C=C\[C@H](O)C(=O)O conformer 4, 4.03 kcal/mol
O 0.9035 -2.2345 -2.8727
C 0.2179 -2.3352 -1.8891
C 0.2524 -1.3214 -0.7503
O -0.3847 -1.6034 0.2541
C 1.0440 -0.1100 -0.9597
C 0.9828 0.9956 -0.2010
C 0.1516 1.2255 1.0377
O 0.3149 0.2721 2.0648
C -1.3296 1.4160 0.6698
O -1.6931 1.9228 -0.3531
O -2.1733 1.0182 1.6254
H -0.4740 -3.1728 -1.7123
H 1.6630 -0.1124 -1.8451
H 1.5743 1.8419 -0.5243
H 0.4607 2.1762 1.4732
H 0.1267 -0.5900 1.6592
H -1.6373 0.6112 2.3235

C[S@](=O)[C@H]1O[C@H]1CCO:

1: C1-S2-C4-O5 52°; O5-C6-C7-C8 155°; C6-C7-C8-O9 -61°; C7-C8-O9-H19 -47°; hydrogen bond O9-H···O3 1.98 Å | 0.00
2: C1-S2-C4-O5 60°; O5-C6-C7-C8 152°; C6-C7-C8-O9 56°; C7-C8-O9-H19 73° | 3.73
3: C1-S2-C4-O5 -158°; O5-C6-C7-C8 -78°; C6-C7-C8-O9 -64°; C7-C8-O9-H19 173° | 4.09
4: C1-S2-C4-O5 -156°; O5-C6-C7-C8 -67°; C6-C7-C8-O9 72°; C7-C8-O9-H19 -45°; hydrogen bond O9-H···O5 2.15 Å | 4.35

19
C[S@](=O)[C@H]1O[C@H]1CCO conformer 1, 0.00 kcal/mol
C -2.1825 -2.0150 0.1348
S -0.8833 -1.1438 1.0091
O -1.3993 0.2344 1.2316
C 0.2649 -1.1866 -0.3839
O -0.1559 -0.7400 -1.6576
C 0.9088 -0.0226 -0.9962
C 0.6508 1.4101 -0.6378
C 1.5034 1.8736 0.5365
O 1.2464 1.1427 1.7176
H -1.8263 -3.0067 -0.1391
H -2.4436 -1.4348 -0.7467
H -3.0233 -2.0905 0.8184
H 0.7901 -2.1397 -0.3708
H 1.8819 -0.2211 -1.4364
H 0.8864 2.0234 -1.5104
H -0.4035 1.5405 -0.4058
H 1.3348 2.9429 0.6926
H 2.5635 1.7383 0.3180
H 0.2867 1.0949 1.8259

19
C[S@](=O)[C@H]1O[C@H]1CCO conformer 2, 3.73 kcal/mol
C -2.8194 -1.4179 0.3457
S -1.6687 -0.5362 -0.7143
O -0.6966 -1.5386 -1.2052
C -0.9617 0.4163 0.6459
O -0.3403 -0.2683 1.7147
C 0.4724 0.5937 0.8885
C 1.5615 -0.0477 0.0792
C 1.8575 0.7469 -1.1806
O 2.2023 2.1010 -0.9063
H -3.5044 -0.7076 0.8060
H -2.2436 -1.9546 1.0960
H -3.3653 -2.1074 -0.2922
H -1.6534 1.2081 0.9273
H 0.7404 1.5185 1.3861
H 2.4591 -0.1065 0.6999
H 1.2631 -1.0560 -0.1963
H 2.6438 0.2541 -1.7557
H 0.9691 0.7875 -1.8085
H 3.0840 2.1149 -0.5302

19
C[S@](=O)[C@H]1O[C@H]1CCO conformer 3, 4.09 kcal/mol
C -2.1856 1.5360 0.9981
S -2.2731 -0.1322 0.3298
O -3.3703 -0.8190 1.0441
C -0.7435 -0.6532 1.1177
O -0.0974 -1.7648 0.5252
C 0.5616 -0.4878 0.4743
C 0.7480 0.1004 -0.8945
C 1.9096 -0.5599 -1.6081
O 3.0864 -0.2523 -0.8716
H -1.3401 2.0615 0.5566
H -2.0943 1.4811 2.0815
H -3.1175 2.0263 0.7296
H -0.8458 -0.6860 2.2000
H 1.4230 -0.4238 1.1285
H -0.1595 -0.0314 -1.4828
H 0.9519 1.1697 -0.8062
H 1.7465 -1.6397 -1.6494
H 1.9812 -0.1796 -2.6296
H 3.8189 -0.7452 -1.2431

19
C[S@](=O)[C@H]1O[C@H]1CCO conformer 4, 4.35 kcal/mol
C 2.0136 0.9262 -1.6520
S 0.6632 -0.2111 -2.0009
O 0.3035 -0.0230 -3.4217
C -0.5358 0.7391 -1.0521
O -1.6487 0.0098 -0.5622
C -0.7156 0.5639 0.3902
C 0.0499 -0.4178 1.2312
C -0.8822 -1.1562 2.1829
O -1.7035 -2.0887 1.5117
H 2.8541 0.5985 -2.2582
H 1.7190 1.9335 -1.9406
H 2.2688 0.8750 -0.5946
H -0.7735 1.6786 -1.5453
H -1.1295 1.4115 0.9283
H 0.7975 0.1347 1.8059
H 0.5655 -1.1477 0.6072
H -1.4869 -0.4323 2.7418
H -0.3004 -1.7268 2.9040
H -2.0590 -1.6672 0.7243

C[S@](=O)[C@H]1O[C@@H]1CCO:

1: C1-S2-C4-O5 58°; O5-C6-C7-C8 -34°; C6-C7-C8-O9 69°; C7-C8-O9-H19 -54°; hydrogen bond O9-H···O5 2.05 Å | 0.00
2: C1-S2-C4-O5 58°; O5-C6-C7-C8 67°; C6-C7-C8-O9 -71°; C7-C8-O9-H19 47°; hydrogen bond O9-H···O5 2.15 Å | 0.24
3: C1-S2-C4-O5 58°; O5-C6-C7-C8 -48°; C6-C7-C8-O9 -70°; C7-C8-O9-H19 -67° | 0.70
4: C1-S2-C4-O5 58°; O5-C6-C7-C8 78°; C6-C7-C8-O9 65°; C7-C8-O9-H19 -171° | 1.05
5: C1-S2-C4-O5 59°; O5-C6-C7-C8 72°; C6-C7-C8-O9 63°; C7-C8-O9-H19 -81° | 1.18

19
C[S@](=O)[C@H]1O[C@@H]1CCO conformer 1, 0.00 kcal/mol
C -1.0321 2.3038 1.8604
S -1.9788 1.2031 0.8048
O -2.5411 0.1483 1.6760
C -0.5277 0.5024 -0.0124
O 0.4257 -0.1240 0.8332
C -0.3962 -0.9517 -0.0326
C 0.3019 -1.7069 -1.1290
C 1.5049 -0.9969 -1.7300
O 2.5896 -0.9054 -0.8297
H -1.7456 2.8139 2.5012
H -0.3458 1.6982 2.4476
H -0.4985 3.0242 1.2420
H -0.1323 1.1303 -0.8044
H -1.1539 -1.4850 0.5306
H 0.6300 -2.6691 -0.7330
H -0.4331 -1.9134 -1.9111
H 1.8642 -1.5661 -2.5847
H 1.2200 -0.0066 -2.1024
H 2.2490 -0.4994 -0.0264

19
C[S@](=O)[C@H]1O[C@@H]1CCO conformer 2, 0.24 kcal/mol
C 3.1942 0.6152 0.4608
S 1.7901 1.1134 1.4612
O 1.5591 0.0364 2.4486
C 0.5806 0.8870 0.1380
O 0.5113 -0.4091 -0.4294
C -0.5816 0.0505 0.4122
C -1.9007 0.2463 -0.2721
C -2.4839 -1.0812 -0.7366
O -1.7751 -1.6242 -1.8332
H 3.0066 -0.3916 0.0952
H 4.0653 0.6377 1.1092
H 3.3171 1.3201 -0.3605
H 0.5236 1.7213 -0.5549
H -0.5825 -0.4541 1.3728
H -1.7886 0.9070 -1.1326
H -2.5851 0.7188 0.4357
H -2.5073 -1.7862 0.1018
H -3.5070 -0.9386 -1.0781
H -0.8359 -1.5688 -1.6381

19
C[S@](=O)[C@H]1O[C@@H]1CCO conformer 3, 0.70 kcal/mol
C -0.2808 3.1578 -0.4517
S -1.0671 1.7498 -1.2389
O -2.4495 1.6802 -0.7118
C -0.0864 0.5226 -0.3491
O -0.1579 0.5697 1.0672
C -0.8040 -0.5197 0.3773
C -0.2464 -1.8929 0.6265
C 1.2647 -2.0040 0.5225
O 1.7431 -1.8782 -0.8113
H 0.7762 3.1712 -0.7139
H -0.4205 3.0612 0.6226
H -0.7744 4.0483 -0.8303
H 0.8886 0.3362 -0.7854
H -1.8842 -0.4228 0.3851
H -0.5532 -2.1996 1.6297
H -0.7185 -2.5915 -0.0700
H 1.7342 -1.1988 1.0844
H 1.5921 -2.9499 0.9584
H 1.4441 -2.6395 -1.3113

19
C[S@](=O)[C@H]1O[C@@H]1CCO conformer 4, 1.05 kcal/mol
C 1.9860 2.7871 -0.1114
S 2.3800 1.0498 0.1111
O 2.5430 0.4717 -1.2404
C 0.7300 0.6050 0.6958
O -0.3476 0.8883 -0.1762
C 0.0325 -0.4919 0.0359
C -0.9743 -1.3305 0.7622
C -2.1107 -1.7436 -0.1497
O -1.5636 -2.5979 -1.1438
H 1.7409 3.2279 0.8540
H 2.8709 3.2599 -0.5277
H 1.1478 2.8529 -0.8012
H 0.5729 0.8229 1.7490
H 0.5206 -0.9255 -0.8283
H -1.3738 -0.7672 1.6066
H -0.4854 -2.2272 1.1469
H -2.8790 -2.2632 0.4281
H -2.5584 -0.8547 -0.6018
H -2.2316 -2.7638 -1.8093

C[S@](=O)[C@@H]1O[C@@H]1CCO:

1: C1-S2-C4-O5 -103°; O5-C6-C7-C8 -169°; C6-C7-C8-O9 44°; C7-C8-O9-H19 48°; hydrogen bond O9-H···O3 1.94 Å | 0.00
2: C1-S2-C4-O5 -88°; O5-C6-C7-C8 -156°; C6-C7-C8-O9 87°; C7-C8-O9-H19 -66°; hydrogen bond O9-H···O3 1.99 Å | 0.56
3: C1-S2-C4-O5 -77°; O5-C6-C7-C8 -153°; C6-C7-C8-O9 -60°; C7-C8-O9-H19 172° | 1.58
4: C1-S2-C4-O5 -70°; O5-C6-C7-C8 76°; C6-C7-C8-O9 63°; C7-C8-O9-H19 -176° | 1.84
5: C1-S2-C4-O5 -75°; O5-C6-C7-C8 -150°; C6-C7-C8-O9 -175°; C7-C8-O9-H19 -173° | 2.66

19
C[S@](=O)[C@@H]1O[C@@H]1CCO conformer 1, 0.00 kcal/mol
C 2.6784 1.3368 0.8286
S 0.9206 1.1995 0.5191
O 0.2828 0.8598 1.8233
C 1.0265 -0.3420 -0.4090
O 0.9055 -0.1987 -1.8149
C -0.1743 -0.8177 -1.0888
C -1.4874 -0.0966 -1.0199
C -2.4046 -0.7542 0.0112
O -1.7516 -1.0748 1.2182
H 3.1936 1.3966 -0.1292
H 3.0007 0.4683 1.3997
H 2.8373 2.2465 1.4007
H 1.7762 -1.0383 -0.0459
H -0.2305 -1.8899 -1.2427
H -1.9671 -0.1257 -2.0002
H -1.3219 0.9543 -0.7796
H -2.7770 -1.7000 -0.3830
H -3.2699 -0.1072 0.1808
H -1.2372 -0.3167 1.5318

19
C[S@](=O)[C@@H]1O[C@@H]1CCO conformer 2, 0.56 kcal/mol
C 1.7113 -1.7260 1.8617
S 0.4934 -1.2995 0.6215
O 1.0111 -1.8000 -0.6846
C 0.8949 0.4472 0.5810
O 0.2327 1.2907 1.5016
C -0.1027 1.4036 0.1030
C -1.4968 1.0486 -0.3238
C -1.5718 0.6329 -1.7955
O -1.3317 -0.7385 -2.0097
H 1.4756 -1.1792 2.7739
H 1.6423 -2.7966 2.0335
H 2.6979 -1.4643 1.4843
H 1.9557 0.6227 0.4191
H 0.3048 2.3018 -0.3503
H -1.8920 0.2426 0.2935
H -2.1240 1.9273 -0.1618
H -0.8978 1.2560 -2.3950
H -2.5816 0.8110 -2.1591
H -0.4211 -0.9803 -1.7933

19
C[S@](=O)[C@@H]1O[C@@H]1CCO conformer 3, 1.58 kcal/mol
C -1.8850 -1.2956 2.1829
S -0.7785 -1.2887 0.7713
O 0.3730 -2.1603 1.1089
C -0.2113 0.3942 1.0502
O -1.1086 1.4131 0.6442
C 0.1279 1.2534 -0.0830
C 0.0377 0.7920 -1.5078
C 1.3000 0.0642 -1.9226
O 2.3809 0.9797 -1.7860
H -2.6218 -0.5042 2.0538
H -1.2916 -1.1433 3.0828
H -2.3693 -2.2678 2.2112
H 0.2759 0.5135 2.0148
H 0.8431 2.0410 0.1160
H -0.1120 1.6580 -2.1533
H -0.8205 0.1316 -1.6265
H 1.2072 -0.2736 -2.9574
H 1.4513 -0.8105 -1.2838
H 3.2016 0.5034 -1.9158

19
C[S@](=O)[C@@H]1O[C@@H]1CCO conformer 4, 1.84 kcal/mol
C 1.1524 -3.0205 -0.1954
S 1.2625 -1.5352 0.8059
O 1.3245 -1.9634 2.2228
C -0.4508 -1.0648 0.5205
O -0.7545 -0.6213 -0.7903
C -0.8339 0.3279 0.2989
C 0.1384 1.4667 0.2519
C -0.2844 2.4975 -0.7736
O -1.5377 3.0238 -0.3561
H 2.1241 -3.5052 -0.1575
H 0.3906 -3.6691 0.2337
H 0.9041 -2.7375 -1.2167
H -1.1390 -1.7704 0.9804
H -1.8538 0.5933 0.5489
H 1.1337 1.0984 0.0062
H 0.1810 1.9372 1.2358
H -0.3701 2.0248 -1.7556
H 0.4671 3.2879 -0.8332
H -1.8542 3.6300 -1.0268

CC(C)[C@H]1O[C@@H]1c1ccc([N+](=O)[O-])cc1:

1: C1-C2-C4-O5 -168°; O5-C6-C7-C8 165°; C9-C10-N11-O12 -1° | 0.00
2: C1-C2-C4-O5 -51°; O5-C6-C7-C8 164°; C9-C10-N11-O12 -178° | 0.10